Bond strengths, calculated (isolated molecules, 298.15 K, from a machine-learned potential, ±0.5 kcal/mol):

**CP(C)(=O)CC(F)F**

{"bond": "C-F", "radicals_formed": "CP(C)(=O)C[CH]F + fluorine atom ([F])", "bond_dissociation_enthalpy_kcal_per_mol": 120.3}
{"bond": "C-H", "radicals_formed": "[CH2]P(C)(=O)CC(F)F + hydrogen atom ([H])", "bond_dissociation_enthalpy_kcal_per_mol": 103.2}
{"bond": "C-H", "radicals_formed": "CP(C)(=O)[CH]C(F)F + hydrogen atom ([H])", "bond_dissociation_enthalpy_kcal_per_mol": 102.3}
{"bond": "C-H", "radicals_formed": "CP(C)(=O)C[C](F)F + hydrogen atom ([H])", "bond_dissociation_enthalpy_kcal_per_mol": 101.4}
{"bond": "C-C", "radicals_formed": "[CH2]P(C)(C)=O + F[CH]F", "bond_dissociation_enthalpy_kcal_per_mol": 95.3}
{"bond": "C-P", "radicals_formed": "methyl radical ([CH3]) + C[P](=O)CC(F)F", "bond_dissociation_enthalpy_kcal_per_mol": 87.1}
{"bond": "C-P", "radicals_formed": "C[P](C)=O + [CH2]C(F)F", "bond_dissociation_enthalpy_kcal_per_mol": 86.7}

**CP(C)(=O)CC(N)=O**

{"bond": "N-H", "radicals_formed": "CP(C)(=O)CC([NH])=O + hydrogen atom ([H])", "bond_dissociation_enthalpy_kcal_per_mol": 114.2}
{"bond": "C-N", "radicals_formed": "CP(C)(=O)C[C]=O + amino radical ([NH2])", "bond_dissociation_enthalpy_kcal_per_mol": 103.1}
{"bond": "C-H", "radicals_formed": "[CH2]P(C)(=O)CC(N)=O + hydrogen atom ([H])", "bond_dissociation_enthalpy_kcal_per_mol": 103.1}
{"bond": "C-H", "radicals_formed": "CP(C)(=O)[CH]C(N)=O + hydrogen atom ([H])", "bond_dissociation_enthalpy_kcal_per_mol": 97.4}
{"bond": "C-C", "radicals_formed": "[CH2]P(C)(C)=O + N[C]=O", "bond_dissociation_enthalpy_kcal_per_mol": 91.5}
{"bond": "C-P", "radicals_formed": "methyl radical ([CH3]) + C[P](=O)CC(N)=O", "bond_dissociation_enthalpy_kcal_per_mol": 87.5}
{"bond": "C-P", "radicals_formed": "C[P](C)=O + [CH2]C(N)=O", "bond_dissociation_enthalpy_kcal_per_mol": 85.9}

**CP(C)(=O)CC1CC1**

{"bond": "C-H", "radicals_formed": "CP(C)(=O)CC1[CH]C1 + hydrogen atom ([H])", "bond_dissociation_enthalpy_kcal_per_mol": 108.7}
{"bond": "C-H", "radicals_formed": "CP(C)(=O)C[C]1CC1 + hydrogen atom ([H])", "bond_dissociation_enthalpy_kcal_per_mol": 105.9}
{"bond": "C-H", "radicals_formed": "[CH2]P(C)(=O)CC1CC1 + hydrogen atom ([H])", "bond_dissociation_enthalpy_kcal_per_mol": 103.0}
{"bond": "C-C", "radicals_formed": "[CH2]P(C)(C)=O + [CH]1CC1", "bond_dissociation_enthalpy_kcal_per_mol": 98.7}
{"bond": "C-H", "radicals_formed": "CP(C)(=O)[CH]C1CC1 + hydrogen atom ([H])", "bond_dissociation_enthalpy_kcal_per_mol": 95.3}
{"bond": "C-P", "radicals_formed": "methyl radical ([CH3]) + C[P](=O)CC1CC1", "bond_dissociation_enthalpy_kcal_per_mol": 86.4}
{"bond": "C-P", "radicals_formed": "C[P](C)=O + [CH2]C1CC1", "bond_dissociation_enthalpy_kcal_per_mol": 82.3}

**CP(C)(=O)CCC#N**

{"bond": "C-C", "radicals_formed": "[CH2]CP(C)(C)=O + [C]#N", "bond_dissociation_enthalpy_kcal_per_mol": 119.6}
{"bond": "C-H", "radicals_formed": "[CH2]P(C)(=O)CCC#N + hydrogen atom ([H])", "bond_dissociation_enthalpy_kcal_per_mol": 103.6}
{"bond": "C-H", "radicals_formed": "CP(C)(=O)[CH]CC#N + hydrogen atom ([H])", "bond_dissociation_enthalpy_kcal_per_mol": 100.0}
{"bond": "C-H", "radicals_formed": "CP(C)(=O)C[CH]C#N + hydrogen atom ([H])", "bond_dissociation_enthalpy_kcal_per_mol": 91.7}
{"bond": "C-P", "radicals_formed": "methyl radical ([CH3]) + C[P](=O)CCC#N", "bond_dissociation_enthalpy_kcal_per_mol": 87.1}
{"bond": "C-P", "radicals_formed": "C[P](C)=O + [CH2]CC#N", "bond_dissociation_enthalpy_kcal_per_mol": 85.6}
{"bond": "C-C", "radicals_formed": "[CH2]P(C)(C)=O + [CH2]C#N", "bond_dissociation_enthalpy_kcal_per_mol": 82.8}

**CP(C)(=O)CCC(=O)O**

{"bond": "O-H", "radicals_formed": "CP(C)(=O)CCC([O])=O + hydrogen atom ([H])", "bond_dissociation_enthalpy_kcal_per_mol": 111.5}
{"bond": "C-O", "radicals_formed": "CP(C)(=O)CC[C]=O + hydroxyl radical ([OH])", "bond_dissociation_enthalpy_kcal_per_mol": 111.0}
{"bond": "C-H", "radicals_formed": "[CH2]P(C)(=O)CCC(=O)O + hydrogen atom ([H])", "bond_dissociation_enthalpy_kcal_per_mol": 103.5}
{"bond": "C-H", "radicals_formed": "CP(C)(=O)[CH]CC(=O)O + hydrogen atom ([H])", "bond_dissociation_enthalpy_kcal_per_mol": 97.1}
{"bond": "C-C", "radicals_formed": "[CH2]CP(C)(C)=O + O=[C]O", "bond_dissociation_enthalpy_kcal_per_mol": 93.7}
{"bond": "C-H", "radicals_formed": "CP(C)(=O)C[CH]C(=O)O + hydrogen atom ([H])", "bond_dissociation_enthalpy_kcal_per_mol": 93.5}
{"bond": "C-C", "radicals_formed": "[CH2]P(C)(C)=O + [CH2]C(=O)O", "bond_dissociation_enthalpy_kcal_per_mol": 87.7}
{"bond": "C-P", "radicals_formed": "methyl radical ([CH3]) + C[P](=O)CCC(=O)O", "bond_dissociation_enthalpy_kcal_per_mol": 87.5}
{"bond": "C-P", "radicals_formed": "C[P](C)=O + [CH2]CC(=O)O", "bond_dissociation_enthalpy_kcal_per_mol": 86.5}

**CP(C)(=O)CCCO**

{"bond": "O-H", "radicals_formed": "CP(C)(=O)CCC[O] + hydrogen atom ([H])", "bond_dissociation_enthalpy_kcal_per_mol": 108.6}
{"bond": "C-H", "radicals_formed": "[CH2]P(C)(=O)CCCO + hydrogen atom ([H])", "bond_dissociation_enthalpy_kcal_per_mol": 103.1}
{"bond": "C-O", "radicals_formed": "[CH2]CCP(C)(C)=O + hydroxyl radical ([OH])", "bond_dissociation_enthalpy_kcal_per_mol": 99.3}
{"bond": "C-H", "radicals_formed": "CP(C)(=O)[CH]CCO + hydrogen atom ([H])", "bond_dissociation_enthalpy_kcal_per_mol": 98.2}
{"bond": "C-H", "radicals_formed": "CP(C)(=O)C[CH]CO + hydrogen atom ([H])", "bond_dissociation_enthalpy_kcal_per_mol": 97.9}
{"bond": "C-C", "radicals_formed": "[CH2]P(C)(C)=O + [CH2]CO", "bond_dissociation_enthalpy_kcal_per_mol": 94.6}
{"bond": "C-H", "radicals_formed": "CP(C)(=O)CC[CH]O + hydrogen atom ([H])", "bond_dissociation_enthalpy_kcal_per_mol": 93.7}
{"bond": "C-C", "radicals_formed": "[CH2]CP(C)(C)=O + [CH2]O", "bond_dissociation_enthalpy_kcal_per_mol": 90.5}
{"bond": "C-P", "radicals_formed": "C[P](C)=O + [CH2]CCO", "bond_dissociation_enthalpy_kcal_per_mol": 90.0}
{"bond": "C-P", "radicals_formed": "methyl radical ([CH3]) + C[P](=O)CCCO", "bond_dissociation_enthalpy_kcal_per_mol": 87.9}

**CP(C)(=O)CCCl**

{"bond": "C-H", "radicals_formed": "[CH2]P(C)(=O)CCCl + hydrogen atom ([H])", "bond_dissociation_enthalpy_kcal_per_mol": 103.0}
{"bond": "C-H", "radicals_formed": "CP(C)(=O)[CH]CCl + hydrogen atom ([H])", "bond_dissociation_enthalpy_kcal_per_mol": 98.2}
{"bond": "C-H", "radicals_formed": "CP(C)(=O)C[CH]Cl + hydrogen atom ([H])", "bond_dissociation_enthalpy_kcal_per_mol": 96.2}
{"bond": "C-C", "radicals_formed": "[CH2]P(C)(C)=O + [CH2]Cl", "bond_dissociation_enthalpy_kcal_per_mol": 88.0}
{"bond": "C-P", "radicals_formed": "methyl radical ([CH3]) + C[P](=O)CCCl", "bond_dissociation_enthalpy_kcal_per_mol": 86.6}
{"bond": "C-P", "radicals_formed": "C[P](C)=O + [CH2]CCl", "bond_dissociation_enthalpy_kcal_per_mol": 83.9}
{"bond": "C-Cl", "radicals_formed": "[CH2]CP(C)(C)=O + chlorine atom ([Cl])", "bond_dissociation_enthalpy_kcal_per_mol": 83.3}

**CP(C)(=O)CCF**

{"bond": "C-F", "radicals_formed": "[CH2]CP(C)(C)=O + fluorine atom ([F])", "bond_dissociation_enthalpy_kcal_per_mol": 112.1}
{"bond": "C-H", "radicals_formed": "[CH2]P(C)(=O)CCF + hydrogen atom ([H])", "bond_dissociation_enthalpy_kcal_per_mol": 103.0}
{"bond": "C-H", "radicals_formed": "CP(C)(=O)[CH]CF + hydrogen atom ([H])", "bond_dissociation_enthalpy_kcal_per_mol": 100.6}
{"bond": "C-H", "radicals_formed": "CP(C)(=O)C[CH]F + hydrogen atom ([H])", "bond_dissociation_enthalpy_kcal_per_mol": 99.0}
{"bond": "C-C", "radicals_formed": "[CH2]P(C)(C)=O + [CH2]F", "bond_dissociation_enthalpy_kcal_per_mol": 91.9}
{"bond": "C-P", "radicals_formed": "methyl radical ([CH3]) + C[P](=O)CCF", "bond_dissociation_enthalpy_kcal_per_mol": 86.8}
{"bond": "C-P", "radicals_formed": "C[P](C)=O + [CH2]CF", "bond_dissociation_enthalpy_kcal_per_mol": 85.7}